**Conformers of C=COc1ccc(N)c(N)c1C(C)=O (calculated, isolated molecules, atoms numbered as in the SMILES, hydrogens last, ±0.004 eV)**

| conformer | shape | energy above the lowest (eV) |
| --- | --- | --- |
| 1 | C1-C2-O3-C4 -158°; C2-O3-C4-C5 38°; C6-C7-N8-H20 7°; C7-C9-N10-H22 -175°; C9-C11-C12-C13 -158°; hydrogen bond N10-H···O14 1.85 Å | 0.000 |
| 2 | C1-C2-O3-C4 3°; C2-O3-C4-C5 92°; C6-C7-N8-H20 131°; C7-C9-N10-H22 -164°; C9-C11-C12-C13 156°; hydrogen bond N10-H···O14 1.89 Å | 0.004 |
| 3 | C1-C2-O3-C4 8°; C2-O3-C4-C5 74°; C6-C7-N8-H20 -7°; C7-C9-N10-H22 30°; C9-C11-C12-C13 -166°; hydrogen bond N10-H···O14 1.85 Å | 0.015 |
| 4 | C1-C2-O3-C4 179°; C2-O3-C4-C5 83°; C6-C7-N8-H20 -132°; C7-C9-N10-H22 35°; C9-C11-C12-C13 162°; hydrogen bond N10-H···O14 1.85 Å | 0.042 |